**Bond dissociation enthalpies of O=[N+]([O-])c1n[nH]nc1O, computed (gas phase, 298.15 K, ±0.02 eV)**

| bond | radicals formed | bond dissociation enthalpy (eV) |
| --- | --- | --- |
| C-O | O=[N+]([O-])c1[c]n[nH]n1 + [OH] | 5.344 |
| N-H | O=[N+]([O-])C1=N[N]N=C1O + [H] | 4.556 |
| O-H | [O]c1n[nH]nc1[N+](=O)[O-] + [H] | 4.256 |
| C-N | O=[N+][O-] + Oc1[c]n[nH]n1 | 3.341 |